Effects of one substituent (computed, isolated molecules, 298.15 K, ±0.5 kcal/mol):

Addition of bromine to the C=C bond with BrBr:

substituent: molecule; product; reaction enthalpy (kcal/mol)
- H: C=CCOC(=O)CCN; NCCC(=O)OCC(Br)CBr; -29.2
- 4-nitrophenyl: C=CC(OC(=O)CCN)c1ccc([N+](=O)[O-])cc1; NCCC(=O)OC(c1ccc([N+](=O)[O-])cc1)C(Br)CBr; -29.1
- propynyl: C=CC(C#CC)OC(=O)CCN; CC#CC(OC(=O)CCN)C(Br)CBr; -28.8
- fluoro: C=CC(F)OC(=O)CCN; NCCC(=O)OC(F)C(Br)CBr; -28.2
- 4-methylphenyl: C=CC(OC(=O)CCN)c1ccc(C)cc1; Cc1ccc(C(OC(=O)CCN)C(Br)CBr)cc1; -28.2
- hydroxy: C=CC(O)OC(=O)CCN; NCCC(=O)OC(O)C(Br)CBr; -27.8
- phenoxy: C=CC(OC(=O)CCN)Oc1ccccc1; NCCC(=O)OC(Oc1ccccc1)C(Br)CBr; -27.6

Bond dissociation enthalpy:

substituent: molecule; product; bond dissociation enthalpy (kcal/mol)
- tert-butyl: CC(C)(C)N(C(=O)O)c1ccc(F)cc1; CC(C)(C)N(C([O])=O)c1ccc(F)cc1 + [H]; 107.5
- chloro: O=C(O)N(Cl)c1ccc(F)cc1; [O]C(=O)N(Cl)c1ccc(F)cc1 + [H]; 107.8
- ethyl: CCN(C(=O)O)c1ccc(F)cc1; CCN(C([O])=O)c1ccc(F)cc1 + [H]; 108.0
- benzyl: O=C(O)N(Cc1ccccc1)c1ccc(F)cc1; [O]C(=O)N(Cc1ccccc1)c1ccc(F)cc1 + [H]; 108.3
- hydroxymethyl: O=C(O)N(CO)c1ccc(F)cc1; [O]C(=O)N(CO)c1ccc(F)cc1 + [H]; 108.9
- oxiranyl: O=C(O)N(c1ccc(F)cc1)C1CO1; [O]C(=O)N(c1ccc(F)cc1)C1CO1 + [H]; 109.0
- H: O=C(O)Nc1ccc(F)cc1; [O]C(=O)Nc1ccc(F)cc1 + [H]; 111.0

- trifluoromethoxy: O=C(COC(F)(F)F)C(O)S; O=C([CH]S)COC(F)(F)F + [OH]; 77.2
- carbamoyl: NC(=O)CC(=O)C(O)S; NC(=O)CC(=O)[CH]S + [OH]; 78.5
- chloromethyl: O=C(CCCl)C(O)S; O=C([CH]S)CCCl + [OH]; 78.5
- H: CC(=O)C(O)S; CC(=O)[CH]S + [OH]; 79.4
- phenyl: O=C(Cc1ccccc1)C(O)S; O=C([CH]S)Cc1ccccc1 + [OH]; 79.4
- methyl: CCC(=O)C(O)S; CCC(=O)[CH]S + [OH]; 79.5
- silyl: O=C(C[SiH3])C(O)S; O=C([CH]S)C[SiH3] + [OH]; 79.5